Heats of reaction (computed, isolated molecules, 298.15 K, from a machine-learned potential, ±0.7 kcal/mol)

reaction: heat of reaction (kcal/mol); Gibbs energy of reaction (kcal/mol)
- CN(C)CC(=O)NCBr + chlorine (ClCl) ⇌ CN(CCl)CC(=O)NCBr + hydrogen chloride (Cl): -32.0; -31.4
- CN(C)CC(=O)NCBr + hydrogen chloride (Cl) ⇌ CN(C)CC(=O)NCCl + hydrogen bromide (Br): 2.3; 2.1
- C=CC(OCC=CF)c1ccc(C)cc1 + hydrogen bromide (Br) ⇌ Cc1ccc(C(OCC=CF)C(C)Br)cc1: -19.8; -8.7
- C=CC(OCC=CF)c1ccc(C)cc1 + water (O) ⇌ C=CC(OCCC(O)F)c1ccc(C)cc1: -20.8; -9.5